Calculated heats of reaction (gas phase, 298.15 K, ±4 kJ/mol)

reaction,type,heat of reaction (kJ/mol)
N#Cc1ccc(C(O)(O)CC=O)cc1 + OO ⇌ N#Cc1ccc(C(O)(O)CC(=O)O)cc1 + O,oxidation of the C(=O)-H group with hydrogen peroxide,-374.4
N#Cc1ccc(C(O)(O)CC=O)cc1 + NO ⇌ N#Cc1ccc(C(O)(O)CC=NO)cc1 + O,oxime formation,-53.8
N#Cc1ccc(C(O)(O)CC=O)cc1 + CO ⇌ COC(O)CC(O)(O)c1ccc(C#N)cc1,addition of methanol to the carbonyl group,-58.3
N#Cc1ccc(C(O)(O)CC=O)cc1 + O ⇌ N#Cc1ccc(C(O)(O)CC(O)O)cc1,hydration of the carbonyl group,-44.7
N#Cc1ccc(C(O)(O)CC=O)cc1 + O[N+](=O)[O-] ⇌ N#Cc1ccc(C(O)(O)CC=O)c([N+](=O)[O-])c1 + O,nitration of the aromatic ring with nitric acid,-97.3
N#Cc1ccc(C(O)(O)CC=O)cc1 + C ⇌ C=O + CCC(O)(O)c1ccc(C#N)cc1,exchange of groups with methane,45.7
N#Cc1ccc(C(O)(O)CC=O)cc1 + ClCl ⇌ N#Cc1ccc(C(O)(O)CC=O)cc1Cl + Cl,chlorination of the aromatic ring,-114.1
N#Cc1ccc(C(O)(O)CC=O)cc1 + CN ⇌ CN=CCC(O)(O)c1ccc(C#N)cc1 + O,imine formation with methylamine,-30.0